Calculated electron affinities of radicals (gas phase, 298.15 K, ±0.4 kcal/mol)

radical: anion | electron affinity (kcal/mol)
CB(C)[CH]C(C)=O: CB(C)[CH-]C(C)=O | 59.5
CB(C)[CH]C(=O)O: CB(C)[CH-]C(=O)O | 62.2
CB(C)[CH]C#N: CB(C)[CH-]C#N | 62.8
CB(C)CC([O])=O: CB(C)CC(=O)[O-] | 77.9